Calculated positions (Å), relaxed molecules. Atoms in the order of the SMILES, hydrogens last

CP(C)N[C@@H](C(=O)O)c1ccc([N+](=O)[O-])cc1

Double bonds: C6=O7, N13=O14
Aromatic bonds: C9:C10, C9:C17, C10:C11, C11:C12, C12:C16, C16:C17

Angles: C1–P2–C3 98°, C1–P2–N4 105°, C3–P2–N4 101°, P2–N4–C5 126°, N4–C5–C6 109°, N4–C5–C9 114°, C6–C5–C9 108°, C5–C6–O7 125°, C5–C6–O8 112°, O7–C6–O8 124°, C5–C9–C10 120°, C5–C9–C17 120°, C10–C9–C17 120°, C9–C10–C11 121°, C10–C11–C12 118°, C11–C12–N13 119°, C11–C12–C16 122°, N13–C12–C16 119°, C12–N13–O14 118°, C12–N13–O15 118°, O14–N13–O15 125°, C12–C16–C17 119°, C9–C17–C16 120°

atom,x (Å),y (Å),z (Å)
C1,0.527,-0.198,3.746
P2,-0.295,-1.444,2.671
C3,-1.674,-0.392,2.081
N4,0.678,-1.514,1.278
C5,1.187,-0.381,0.550
C6,2.567,-0.726,0.011
O7,3.039,-1.831,-0.004
O8,3.201,0.358,-0.461
C9,0.304,0.045,-0.618
C10,0.264,1.380,-1.015
C11,-0.532,1.775,-2.080
C12,-1.279,0.811,-2.738
N13,-2.132,1.222,-3.860
O14,-2.125,2.403,-4.174
O15,-2.796,0.357,-4.412
C16,-1.253,-0.525,-2.370
C17,-0.454,-0.903,-1.299
H18,-0.116,-0.020,4.610
H19,0.700,0.761,3.254
H20,1.474,-0.595,4.108
H21,-2.335,-0.191,2.925
H22,-1.335,0.561,1.673
H23,-2.241,-0.922,1.318
H24,1.270,-2.326,1.199
H25,1.321,0.491,1.196
H26,4.046,0.056,-0.816
H27,0.856,2.115,-0.488
H28,-0.586,2.804,-2.400
H29,-1.853,-1.239,-2.912
H30,-0.430,-1.932,-0.974

CC(=O)C[C@@H](O)[C@H](O)Cc1ccc(Cl)cc1

Double bond: C2=O3
Aromatic bonds: C10:C11, C10:C16, C11:C12, C12:C13, C13:C15, C15:C16

Angles: C1–C2–O3 122°, C1–C2–C4 117°, O3–C2–C4 121°, C2–C4–C5 115°, C4–C5–O6 111°, C4–C5–C7 115°, O6–C5–C7 109°, C5–C7–O8 108°, C5–C7–C9 115°, O8–C7–C9 106°, C7–C9–C10 115°, C9–C10–C11 121°, C9–C10–C16 121°, C11–C10–C16 118°, C10–C11–C12 121°, C11–C12–C13 119°, C12–C13–Cl14 120°, C12–C13–C15 121°, Cl14–C13–C15 120°, C13–C15–C16 119°, C10–C16–C15 122°

atom,x (Å),y (Å),z (Å)
C1,-1.142,2.099,-1.101
C2,-0.512,0.896,-1.739
O3,0.442,0.989,-2.488
C4,-1.143,-0.445,-1.430
C5,-0.226,-1.639,-1.648
O6,0.163,-1.740,-3.013
C7,1.032,-1.670,-0.779
O8,1.765,-2.835,-1.112
C9,0.764,-1.742,0.721
C10,0.463,-0.422,1.380
C11,1.374,0.635,1.307
C12,1.119,1.852,1.926
C13,-0.065,2.019,2.633
Cl14,-0.395,3.534,3.401
C15,-0.986,0.985,2.730
C16,-0.712,-0.225,2.102
H17,-2.220,2.089,-1.265
H18,-0.978,2.054,-0.023
H19,-0.706,3.008,-1.504
H20,-2.000,-0.544,-2.103
H21,-1.543,-0.431,-0.416
H22,-0.782,-2.554,-1.434
H23,0.515,-0.870,-3.245
H24,1.630,-0.780,-1.001
H25,1.713,-2.914,-2.071
H26,-0.042,-2.453,0.913
H27,1.667,-2.167,1.165
H28,2.301,0.509,0.763
H29,1.829,2.664,1.865
H30,-1.899,1.130,3.289
H31,-1.429,-1.033,2.182